Calculated deprotonation enthalpies of CC(=O)OOC(=O)C[SiH3] (gas phase, 298.15 K, ±0.02 eV):

| ion formed | atom | deprotonation enthalpy (eV) |
| --- | --- | --- |
| CC(=O)OOC(=O)[CH-][SiH3] | C | 14.953 |